## Tautomers, calculated (gas phase, 298.15 K, machine-learned potential, ±1.2 kJ/mol)

| tautomer A | tautomer B | ΔH (A to B) (kJ/mol) | ΔG (A to B) (kJ/mol) |
| --- | --- | --- | --- |
| Oc1nnno1 | O=c1nn[nH]o1 | 53.1 | 53.0 |
| Oc1nnno1 | O=c1[nH]nno1 | -34.9 | -35.3 |
| Oc1noc(Cl)n1 | O=c1nc(Cl)o[nH]1 | 16.5 | 16.2 |